# Reaction energies, computed (isolated molecules, 298.15 K, machine-learned potential, ±0.7 kcal/mol)

reaction	type	heat of reaction (kcal/mol)	ΔG (kcal/mol)	log10 K
CC(C)CNC(=O)CC=[N+]=[N-] + O (water) → CC(C)CN + [N-]=[N+]=CCC(=O)O	hydrolysis of the C(=O)-N bond	7.6	5.9	-4.3
CC(C)CNC(=O)CC=[N+]=[N-] + ClCl (chlorine) → CC(CCl)CNC(=O)CC=[N+]=[N-] + Cl (hydrogen chloride)	chlorination of a saturated carbon	-29.7	-28.6	21.0
CC(C)CNC(=O)CC=[N+]=[N-] + C (methane) → CC (ethane) + CCCNC(=O)CC=[N+]=[N-]	exchange of groups with methane	5.1	3.6	-2.7
CC(C)CNC(=O)CC=[N+]=[N-] + ClCl (chlorine) → CC(C)CNC(=O)C(Cl)C=[N+]=[N-] + Cl (hydrogen chloride)	chlorination of a saturated carbon	-29.7	-28.7	21.1
CC(C)CNC(=O)CC=[N+]=[N-] + C (methane) → CC(C)CNC=O + CCC=[N+]=[N-]	exchange of groups with methane	7.9	5.4	-3.9
CC(C)CNC(=O)CC=[N+]=[N-] + O (water) → CC(C)CNC(=O)CCO + N#N (nitrogen)	exchange of diazo nitrogen for water	-61.3	-60.1	44.0